Conformers of C[Si](C)(C)[C@@H](O)C[N+](=O)[O-] (computed, isolated molecules, atoms numbered as in the SMILES, hydrogens last, machine-learned potential, ±0.4 kJ/mol):

conformer: shape | relative energy (kJ/mol)
- 1: C1-Si2-C5-O6 -60°; Si2-C5-O6-H21 -170°; Si2-C5-C7-N8 174°; C5-C7-N8-O9 -174°; hydrogen bond O6-H···O10 2.16 Å | 0.0
- 2: C1-Si2-C5-O6 -178°; Si2-C5-O6-H21 80°; Si2-C5-C7-N8 -55°; C5-C7-N8-O9 116°; hydrogen bond O6-H···O10 2.13 Å | 4.4
- 3: C1-Si2-C5-O6 76°; Si2-C5-O6-H21 -170°; Si2-C5-C7-N8 -65°; C5-C7-N8-O9 75° | 13.3
- 4: C1-Si2-C5-O6 167°; Si2-C5-O6-H21 -54°; Si2-C5-C7-N8 61°; C5-C7-N8-O9 66° | 15.2